## Computed vibrations (isolated molecules, harmonic)

### C#C[C@@H](C=C)C[C@H](C=C)C1CCC1, C13H18

Harmonic vibrations (cm^-1): 38, 54, 65, 78, 93, 124, 140, 169, 200, 211, 274, 284, 299, 385, 415, 428, 489, 532, 614, 621, 645, 650, 652, 708, 773, 790, 823, 906, 935, 938, 940, 946, 952, 960, 991, 1000, 1017, 1020, 1030, 1050, 1086, 1126, 1131, 1140, 1177, 1208, 1218, 1258, 1259, 1263, 1268, 1277, 1289, 1306, 1320, 1325, 1336, 1369, 1385, 1395, 1448, 1462, 1481, 1486, 1490, 1516, 1691, 1692, 2171, 3017, 3020, 3034, 3047, 3052, 3056, 3066, 3080, 3109, 3116, 3124, 3130, 3143, 3146, 3158, 3233, 3246, 3462
Zero-point energy: 170.2 kcal/mol
Entropy at 298.15 K (vibrations below 60 cm^-1 counted as 60): 501.3 J/(mol K)
Rotational constants (GHz): 1.062, 0.499, 0.422

### S[C@@H]1C=C1c1ccc(Cl)cc1, C9H7ClS

Harmonic vibrations (cm^-1): 46, 52, 92, 154, 156, 247, 302, 326, 353, 411, 424, 501, 540, 554, 641, 691, 731, 747, 756, 841, 850, 890, 929, 970, 985, 1010, 1035, 1062, 1117, 1119, 1145, 1193, 1236, 1301, 1308, 1325, 1431, 1523, 1611, 1639, 1810, 2698, 3108, 3190, 3192, 3215, 3216, 3294
Zero-point energy: 80.0 kcal/mol
Entropy at 298.15 K (vibrations below 60 cm^-1 counted as 60): 430.2 J/(mol K)
Rotational constants (GHz): 2.540, 0.340, 0.309

### CC(=O)N(C)c1[nH]c(S)c(CC(=O)c2cn[nH]n2)c1OC(F)(F)F, C12H12F3N5O3S

Harmonic vibrations (cm^-1): 12, 29, 33, 38, 47, 70, 74, 79, 98, 123, 128, 144, 158, 159, 185, 202, 217, 221, 244, 262, 275, 305, 344, 353, 371, 397, 408, 449, 495, 506, 524, 556, 567, 571, 588, 622, 625, 632, 655, 664, 677, 706, 719, 726, 758, 809, 842, 880, 897, 924, 947, 975, 976, 990, 1025, 1057, 1061, 1100, 1143, 1150, 1156, 1178, 1213, 1219, 1221, 1232, 1240, 1255, 1262, 1296, 1337, 1363, 1379, 1384, 1410, 1421, 1442, 1458, 1471, 1484, 1499, 1500, 1512, 1516, 1529, 1553, 1579, 1649, 1721, 1754, 2663, 3038, 3055, 3062, 3111, 3128, 3147, 3175, 3178, 3292, 3601, 3672
Zero-point energy: 158.9 kcal/mol
Entropy at 298.15 K (vibrations below 60 cm^-1 counted as 60): 673.9 J/(mol K)
Rotational constants (GHz): 0.372, 0.141, 0.111